# Calculated bond lengths and angles of O=S(=O)(NCNc1nnccc1Cl)[C@H]1CCC[C@@H]2SCCC[C@@H]12 (gas phase, atoms numbered as in the SMILES, hydrogens last)

| bond | length (Å) |
| --- | --- |
| O1=S2 | 1.437 |
| S2=O3 | 1.431 |
| S2-N4 | 1.640 |
| N4-C5 | 1.459 |
| C5-N6 | 1.444 |
| N6-C7 | 1.368 |
| C7:N8 | 1.333 |
| N8:N9 | 1.336 |
| N9:C10 | 1.321 |
| C10:C11 | 1.401 |
| C11:C12 | 1.365 |
| C12-Cl13 | 1.719 |
| S2-C14 | 1.791 |
| C14-C15 | 1.553 |
| C15-C16 | 1.529 |
| C16-C17 | 1.521 |
| C17-C18 | 1.536 |
| C18-S19 | 1.815 |
| S19-C20 | 1.808 |
| C20-C21 | 1.522 |
| C21-C22 | 1.527 |
| C22-C23 | 1.527 |
| C12:C7 | 1.413 |
| C23-C14 | 1.537 |
| C23-C18 | 1.536 |

| angle | value (degrees) |
| --- | --- |
| O1-S2-O3 | 120.3 |
| O1-S2-N4 | 107.2 |
| O1-S2-C14 | 106.4 |
| O3-S2-N4 | 107.6 |
| O3-S2-C14 | 109.6 |
| N4-S2-C14 | 104.6 |
| S2-N4-C5 | 118.4 |
| N4-C5-N6 | 115.5 |
| C5-N6-C7 | 118.7 |
| N6-C7-N8 | 117.5 |
| N6-C7-C12 | 121.1 |
| N8-C7-C12 | 121.3 |
| C7-N8-N9 | 120.8 |
| N8-N9-C10 | 119.4 |